Computed bonds broken and formed (gas phase, 298.15 K, bond dissociation enthalpies in kJ/mol, ±2 kJ/mol):

CCCOC(=O)CC(F)F + ammonia (N) -> CCCOC(=O)CN + FCF: ΔH 58.3 kJ/mol
  broken: C-C in CCCOC(=O)CC(F)F 380.7, N-H in ammonia (N) 448.6
  formed: C-N in CCCOC(=O)CN 345.9, C-H in FCF 425.1

FC(F)(F)C1C=C1 + chlorine (ClCl) -> FC(F)(F)C1C=C1Cl + hydrogen chloride (Cl): ΔH -108.9 kJ/mol
  broken: C-H in FC(F)(F)C1C=C1 470.4, Cl-Cl in chlorine (ClCl) 242.0
  formed: C-Cl in FC(F)(F)C1C=C1Cl 390.2, H-Cl in hydrogen chloride (Cl) 431.1